Calculated positions (nm) and forces (kJ/mol/nm, ±9), one bond to hydrogen stretched or pressed. Atoms in the order of the SMILES, hydrogens last

molecule               bond    relaxed length (nm)  length (nm)  force on H, away from its neighbour (kJ/mol/nm)  energy above the relaxed shape (kJ/mol)
COC(=O)CC(=O)SCC(N)=O  C5–H17  0.1090               0.1198       -2558                                            15.4

COC(=O)CC(=O)SCC(N)=O:

C1: at (0.3308, -0.0949, -0.0492); force (-9, 7, -31)
O2: at (0.2190, -0.0052, -0.0532); force (22, 5, 34)
C3: at (0.2196, 0.0881, 0.0429); force (6, 4, -133)
O4: at (0.3066, 0.1009, 0.1247); force (-21, 9, 11)
C5: at (0.0968, 0.1752, 0.0325); force (-23, 1066, -2023)
C6: at (-0.0293, 0.0933, 0.0513); force (-56, 25, -99)
O7: at (-0.0356, 0.0001, 0.1284); force (33, 29, -11)
S8: at (-0.1640, 0.1505, -0.0461); force (26, -2, 14)
C9: at (-0.2955, 0.0430, 0.0149); force (28, -34, 21)
C10: at (-0.3024, -0.0877, -0.0625); force (-41, 39, -12)
N11: at (-0.2143, -0.1819, -0.0216); force (22, -44, -5)
O12: at (-0.3823, -0.1038, -0.1525); force (11, -9, 4)
H13: at (0.3165, -0.1627, -0.1325); force (2, 6, 9)
H14: at (0.4237, -0.0395, -0.0599); force (-4, -5, 1)
H15: at (0.3319, -0.1489, 0.0449); force (1, -8, 17)
H16: at (0.1010, 0.2499, 0.1115); force (-4, 49, -68)
H17: at (0.0950, 0.2306, -0.0737); force (35, -1181, 2269)
H18: at (-0.2778, 0.0267, 0.1211); force (-5, 8, -7)
H19: at (-0.3885, 0.0966, -0.0007); force (-19, 10, -7)
H20: at (-0.1430, -0.1588, 0.0455); force (-7, -1, -5)
H21: at (-0.2081, -0.2666, -0.0752); force (2, 25, 19)